## Enthalpies of isomers, calculated (isolated molecules, 298.15 K)

### C14H19NS (±3 kJ/mol)

| isomer | enthalpy above the lowest of these (kJ/mol) |
| --- | --- |
| C=C[C@@H](S/C=C\C(C)C)c1ccc(N)cc1 | 71 |
| C=C[C@@H](S/C=C/c1ccc(N)cc1)C(C)C | 60 |
| c1ccc(C[C@@]23CCSCCC[C@@H]2C3)nc1 | 49 |
| CC(C)/C(=N/[C@@H]1CCSC1)c1ccccc1 | 0 |

### C9H10O2 (±0.9 kJ/mol)

| isomer | enthalpy above the lowest of these (kJ/mol) |
| --- | --- |
| CC(=O)/C=C\Cc1ccco1 | 8 |
| CC(=O)/C=C/Cc1ccco1 | 0 |

### C7H13NO4S (±1 kJ/mol)

| isomer | enthalpy above the lowest of these (kJ/mol) |
| --- | --- |
| CO[C@@]1(SC)OCCC[C@@H]1[N+](=O)[O-] | 3 |
| CO[C@@]1(SC)OCCC[C@H]1[N+](=O)[O-] | 0 |